Calculated bond dissociation enthalpies of C=CC1CC1OC(F)(F)F (isolated molecules, 298.15 K, some bonds left out, ±2 kJ/mol)

bond	radicals formed	bond dissociation enthalpy (kJ/mol)
C-C	[CH]=C (vinyl radical) + FC(F)(F)OC1[CH]C1	461.9
C-O	C=CC1[CH]C1 + [O]C(F)(F)F	442.5
C-F	C=CC1CC1O[C](F)F + [F] (fluorine atom)	537.2
C-H	[CH]=CC1CC1OC(F)(F)F + [H] (hydrogen atom)	469.3
C-H	C=[C]C1CC1OC(F)(F)F + [H] (hydrogen atom)	449.5
C-H	C=C[C]1CC1OC(F)(F)F + [H] (hydrogen atom)	401.6
C-H	C=CC1[CH]C1OC(F)(F)F + [H] (hydrogen atom)	456.8
C-H	C=CC1C[C]1OC(F)(F)F + [H] (hydrogen atom)	444.8